## Isomers (calculated, isolated molecules, 298.15 K)

### C10H10F2 (±2 kJ/mol)

isomer,enthalpy above the lowest of these (kJ/mol)
Cc1ccc(/C=C/C(F)F)cc1,0.0
C=C[C@H](c1ccccc1)C(F)F,23.3
C=C[C@H](F)Cc1ccc(F)cc1,42.0
FC/C=C/Cc1ccc(F)cc1,50.2

### C13H25NO2S (±3 kJ/mol)

isomer,enthalpy above the lowest of these (kJ/mol)
CS[C@]1(CN)CCO[C@H]2[C@@H](C)CC[C@](C)(O)[C@H]21,0.0
CCO[C@]12COCS[C@H]1C[C@H](C(C)(C)C)CN2,34.6

### C8H13BrOSi (±0.9 kJ/mol)

isomer,enthalpy above the lowest of these (kJ/mol)
C=C/C=C(\C(=O)Br)[Si](C)(C)C,0.0
C=C/C=C(/C(=O)Br)[Si](C)(C)C,0.7

### C6H8N2O (±1.7 kJ/mol)

isomer,enthalpy above the lowest of these (kJ/mol)
C=C[C@H](C#N)OC(C)=N,0.0
C=C[C@H](CC#N)OC=N,1.7